**Deprotonation enthalpies (computed, isolated molecules, 298.15 K, machine-learned potential, ±0.5 kcal/mol)**

CN(C)C(N)C(=O)NCBr:

ion formed	atom	deprotonation enthalpy (kcal/mol)
CN(C)C([NH-])C(=O)NCBr	N	369.8

C#CC(O)C(=O)CCc1ccccc1:

ion formed	atom	deprotonation enthalpy (kcal/mol)
C#C[C-](O)C(=O)CCc1ccccc1	C	342.0
C#CC(O)C(=O)[CH-]Cc1ccccc1	C	350.2
C#CC([O-])C(=O)CCc1ccccc1	O	356.9
[C-]#CC(O)C(=O)CCc1ccccc1	C	363.9

C=C(C)C=CCO:

ion formed	atom	deprotonation enthalpy (kcal/mol)
C=C(C)C=CC[O-]	O	371.3

O=C(C=CCC(F)(F)F)CCO:

ion formed	atom	deprotonation enthalpy (kcal/mol)
O=C(C=CCC(F)(F)F)[CH-]CO	C	347.0
O=C(C=CCC(F)(F)F)CC[O-]	O	361.5

CC(C)NC([SiH3])C(=O)O:

ion formed	atom	deprotonation enthalpy (kcal/mol)
CC(C)NC([SiH3])C(=O)[O-]	O	335.8
CC(C)N[C-]([SiH3])C(=O)O	C	352.0